## Vibrations of CC(=O)N[C@@]1(O)[C@H](/C=N/O)C[C@@H]1/N=N\c1cccc(C(C)=O)c1, C15H18N4O4, calculated (isolated molecules, harmonic)

Harmonic vibrations (cm^-1): 15, 19, 32, 37, 46, 51, 59, 74, 77, 94, 143, 153, 170, 172, 196, 208, 222, 259, 271, 306, 312, 348, 364, 393, 407, 414, 433, 448, 460, 468, 483, 497, 508, 566, 579, 594, 597, 619, 627, 670, 702, 704, 727, 756, 816, 839, 884, 896, 921, 931, 942, 948, 964, 976, 986, 998, 1006, 1014, 1038, 1047, 1059, 1066, 1076, 1092, 1114, 1137, 1155, 1175, 1192, 1196, 1230, 1236, 1250, 1276, 1278, 1290, 1294, 1307, 1321, 1342, 1365, 1393, 1402, 1413, 1456, 1465, 1478, 1478, 1486, 1488, 1495, 1510, 1537, 1607, 1629, 1640, 1695, 1744, 1746, 3047, 3057, 3080, 3102, 3119, 3119, 3136, 3147, 3151, 3158, 3167, 3192, 3197, 3206, 3214, 3623, 3697, 3844
Zero-point energy: 848 kJ/mol
Entropy at 298.15 K (vibrations below 60 cm^-1 counted as 60): 673.6 J/(mol K)
Rotational constants (GHz): 0.344, 0.157, 0.125